# Bonds broken and formed, computed (gas phase, 298.15 K, bond dissociation enthalpies in kJ/mol, ±2 kJ/mol)

C#Cc1cccc2cc(CC)[nH]c12 + chlorine, ClCl → hydrogen chloride, Cl + C#Cc1cccc2cc(C(C)Cl)[nH]c12: ΔH -126 kJ/mol
  broken: H-C in C#Cc1cccc2cc(CC)[nH]c12 355, Cl-Cl in chlorine, ClCl 242
  formed: H-Cl in hydrogen chloride, Cl 431, C-Cl in C#Cc1cccc2cc(C(C)Cl)[nH]c12 292

C#Cc1cccc2cc(CO)[nH]c12 + water, O → hydroxyacetylene, C#CO + OCc1cc2ccccc2[nH]1: ΔH 105 kJ/mol
  broken: C-C in C#Cc1cccc2cc(CO)[nH]c12 596, O-H in water, O 496
  formed: C-O in hydroxyacetylene, C#CO 512, C-H in OCc1cc2ccccc2[nH]1 475

C#Cc1cccc2cc(F)[nH]c12 + methane, C → fluoromethane, CF + C#Cc1cccc2cc[nH]c12: ΔH 21 kJ/mol
  broken: F-C in C#Cc1cccc2cc(F)[nH]c12 543, C-H in methane, C 438
  formed: F-C in fluoromethane, CF 461, C-H in C#Cc1cccc2cc[nH]c12 499